Vibrations (calculated, gas phase, harmonic):

CO[C@@H]1CN[C@@H](NC(=O)NC2CCCCC2)[C@@H]1S, C12H23N3O2S

Harmonic vibrations (cm^-1): 15, 19, 34, 65, 80, 103, 122, 148, 173, 192, 201, 222, 246, 253, 261, 283, 297, 320, 362, 373, 389, 409, 448, 456, 475, 482, 495, 551, 635, 644, 674, 725, 780, 792, 813, 827, 860, 880, 884, 888, 911, 939, 942, 974, 983, 1016, 1027, 1045, 1052, 1055, 1056, 1081, 1102, 1118, 1133, 1135, 1161, 1174, 1184, 1187, 1217, 1219, 1240, 1250, 1272, 1280, 1296, 1304, 1306, 1321, 1333, 1348, 1349, 1360, 1368, 1384, 1390, 1392, 1403, 1405, 1411, 1480, 1483, 1488, 1489, 1498, 1499, 1499, 1502, 1511, 1521, 1521, 1568, 1736, 2698, 3007, 3009, 3016, 3023, 3030, 3034, 3037, 3046, 3052, 3076, 3078, 3081, 3082, 3089, 3095, 3098, 3110, 3131, 3140, 3490, 3628, 3646
Zero-point energy: 225.1 kcal/mol
Entropy at 298.15 K (vibrations below 60 cm^-1 counted as 60): 581.1 J/(mol K)
Rotational constants (GHz): 0.891, 0.161, 0.149

CO[C@@H]1CN[C@H](NC(=O)NC2CCCCC2)[C@H]1S, C12H23N3O2S

Harmonic vibrations (cm^-1): 18, 27, 33, 54, 74, 102, 114, 142, 164, 184, 201, 214, 232, 240, 258, 283, 294, 354, 381, 404, 416, 440, 456, 476, 493, 525, 534, 630, 655, 687, 709, 726, 789, 795, 827, 849, 860, 861, 881, 886, 890, 943, 945, 971, 981, 1007, 1031, 1045, 1051, 1055, 1084, 1098, 1102, 1118, 1128, 1132, 1147, 1180, 1184, 1191, 1197, 1223, 1229, 1257, 1275, 1282, 1295, 1302, 1307, 1318, 1344, 1353, 1360, 1370, 1376, 1385, 1388, 1390, 1392, 1395, 1413, 1458, 1465, 1481, 1483, 1489, 1491, 1496, 1501, 1503, 1512, 1516, 1588, 1764, 2703, 2971, 2997, 3012, 3017, 3022, 3028, 3030, 3034, 3054, 3063, 3073, 3074, 3079, 3080, 3085, 3090, 3095, 3144, 3146, 3470, 3524, 3601
Zero-point energy: 225.2 kcal/mol
Entropy at 298.15 K (vibrations below 60 cm^-1 counted as 60): 580.3 J/(mol K)
Rotational constants (GHz): 0.663, 0.192, 0.171

CO[C@@H]1CN[C@@H](Oc2cc(C(C)(C)C)cnn2)C1, C13H21N3O2

Harmonic vibrations (cm^-1): 22, 27, 32, 59, 108, 112, 129, 163, 186, 205, 234, 240, 250, 275, 299, 310, 316, 331, 340, 380, 390, 435, 467, 474, 497, 536, 544, 638, 665, 695, 719, 747, 765, 800, 843, 851, 875, 907, 931, 933, 950, 957, 965, 975, 983, 1000, 1020, 1032, 1051, 1055, 1096, 1113, 1130, 1143, 1159, 1167, 1187, 1209, 1223, 1244, 1247, 1252, 1263, 1280, 1298, 1311, 1333, 1343, 1365, 1391, 1402, 1404, 1409, 1430, 1436, 1461, 1469, 1477, 1483, 1488, 1490, 1496, 1502, 1510, 1514, 1518, 1523, 1527, 1572, 1643, 2994, 3005, 3022, 3031, 3032, 3036, 3051, 3078, 3109, 3109, 3111, 3113, 3115, 3116, 3119, 3131, 3140, 3142, 3200, 3214, 3589
Zero-point energy: 211.1 kcal/mol
Entropy at 298.15 K (vibrations below 60 cm^-1 counted as 60): 564.4 J/(mol K)
Rotational constants (GHz): 1.058, 0.172, 0.161

CO[C@@H]1CN[C@@H](S(C)(=O)=O)[C@@H]1OC(F)(F)F, C7H12F3NO4S

Harmonic vibrations (cm^-1): 33, 45, 51, 65, 85, 113, 133, 168, 185, 188, 215, 234, 238, 279, 334, 350, 368, 398, 441, 450, 500, 522, 544, 624, 670, 676, 693, 725, 783, 824, 851, 905, 920, 924, 954, 972, 982, 1017, 1049, 1108, 1126, 1132, 1166, 1179, 1182, 1195, 1213, 1224, 1241, 1270, 1286, 1315, 1329, 1338, 1346, 1363, 1375, 1391, 1427, 1456, 1467, 1476, 1486, 1495, 1502, 1519, 3023, 3060, 3065, 3076, 3084, 3107, 3113, 3151, 3152, 3167, 3190, 3537
Zero-point energy: 132.7 kcal/mol
Entropy at 298.15 K (vibrations below 60 cm^-1 counted as 60): 539.3 J/(mol K)
Rotational constants (GHz): 0.674, 0.397, 0.287

CO[C@@H]1CN[C@@H](S(C)(=O)=O)[C@H]1OC(F)(F)F, C7H12F3NO4S

Harmonic vibrations (cm^-1): 30, 49, 70, 73, 84, 120, 136, 177, 180, 202, 209, 235, 255, 277, 292, 338, 370, 407, 448, 481, 496, 519, 526, 617, 626, 634, 683, 700, 758, 778, 853, 881, 910, 971, 978, 995, 1003, 1052, 1083, 1128, 1139, 1153, 1171, 1178, 1189, 1217, 1223, 1250, 1263, 1269, 1290, 1294, 1316, 1327, 1348, 1361, 1376, 1392, 1429, 1458, 1466, 1468, 1484, 1503, 1515, 1520, 3004, 3050, 3062, 3065, 3068, 3080, 3099, 3108, 3149, 3165, 3196, 3551
Zero-point energy: 132.7 kcal/mol
Entropy at 298.15 K (vibrations below 60 cm^-1 counted as 60): 536.8 J/(mol K)
Rotational constants (GHz): 0.649, 0.414, 0.296

CO[C@@H]1CN[C@H](S(C)(=O)=O)[C@@H]1OC(F)(F)F, C7H12F3NO4S

Harmonic vibrations (cm^-1): 28, 43, 61, 75, 106, 124, 148, 168, 174, 178, 193, 220, 236, 266, 305, 329, 400, 428, 439, 449, 475, 526, 563, 586, 608, 643, 668, 715, 719, 823, 844, 904, 924, 959, 977, 988, 1003, 1026, 1053, 1101, 1125, 1160, 1176, 1179, 1190, 1199, 1222, 1248, 1253, 1280, 1299, 1310, 1326, 1342, 1350, 1359, 1372, 1417, 1422, 1449, 1455, 1466, 1488, 1505, 1515, 1526, 2984, 2993, 3014, 3064, 3072, 3082, 3120, 3134, 3155, 3173, 3205, 3596
Zero-point energy: 132.5 kcal/mol
Entropy at 298.15 K (vibrations below 60 cm^-1 counted as 60): 538.1 J/(mol K)
Rotational constants (GHz): 0.672, 0.413, 0.306